Enthalpies of isomers, calculated (gas phase, 298.15 K)

C7H12O2S (±0.2 kcal/mol):

isomer: enthalpy above the lowest of these (kcal/mol)
C=C(/C=C/S(C)(=O)=O)CC: 0.0
C=C(/C=C\S(C)(=O)=O)CC: 6.2

C7H11FN2 (±0.5 kcal/mol):

N#C[C@]1(N)CC[C@@H](F)CC1: 0.0
CC(C)(N)c1cc[nH]c1F: 12.6
CN(C)c1ccc(CF)[nH]1: 21.8
C=C(C)[C@@](N)(C#N)CCF: 24.0
N#C[C@@](N)(F)CC1CCC1: 25.7

C12H22FNO2 (±0.7 kcal/mol):

C[C@@H](CCO)[C@H]1CC[C@@]2(F)CC[C@@H](O)N[C@@H]12: 0.0
CC(C)(C)[C@@H]1CCCC[C@@](F)([N+](=O)[O-])CC1: 58.8